## Conformers, calculated (isolated molecules, atoms numbered as in the SMILES, hydrogens last, from a machine-learned potential, ±0.4 kJ/mol)

### N#CCC(=O)/N=C\O

{"conformer": "1", "shape": "C2-C3-C4-O5 -1°; C3-C4-N6-C7 180°; N6-C7-O8-H12 0°; hydrogen bond O8-H···O5 1.67 Å", "energy_above_the_lowest_kj_per_mol": 0.0}
{"conformer": "2", "shape": "C2-C3-C4-O5 124°; C3-C4-N6-C7 178°; N6-C7-O8-H12 1°; hydrogen bond O8-H···O5 1.67 Å", "energy_above_the_lowest_kj_per_mol": 3.1}
{"conformer": "3", "shape": "C2-C3-C4-O5 149°; C3-C4-N6-C7 94°; N6-C7-O8-H12 -174°", "energy_above_the_lowest_kj_per_mol": 30.9}

### N#CCC(=O)/N=C/S

{"conformer": "1", "shape": "C2-C3-C4-O5 -134°; C3-C4-N6-C7 -148°; N6-C7-S8-H12 1°", "energy_above_the_lowest_kj_per_mol": 0.0}
{"conformer": "2", "shape": "C2-C3-C4-O5 5°; C3-C4-N6-C7 158°; N6-C7-S8-H12 -1°", "energy_above_the_lowest_kj_per_mol": 0.8}
{"conformer": "3", "shape": "C2-C3-C4-O5 2°; C3-C4-N6-C7 171°; N6-C7-S8-H12 0°", "energy_above_the_lowest_kj_per_mol": 1.2}
{"conformer": "4", "shape": "C2-C3-C4-O5 -7°; C3-C4-N6-C7 -157°; N6-C7-S8-H12 -179°", "energy_above_the_lowest_kj_per_mol": 3.6}

### N#CCC(=O)/N=C\S

{"conformer": "1", "shape": "C2-C3-C4-O5 -1°; C3-C4-N6-C7 -180°; N6-C7-S8-H12 180°", "energy_above_the_lowest_kj_per_mol": 0.0}
{"conformer": "2", "shape": "C2-C3-C4-O5 135°; C3-C4-N6-C7 129°; N6-C7-S8-H12 12°", "energy_above_the_lowest_kj_per_mol": 1.8}
{"conformer": "3", "shape": "C2-C3-C4-O5 -126°; C3-C4-N6-C7 -171°; N6-C7-S8-H12 175°", "energy_above_the_lowest_kj_per_mol": 2.0}
{"conformer": "4", "shape": "C2-C3-C4-O5 136°; C3-C4-N6-C7 123°; N6-C7-S8-H12 -166°", "energy_above_the_lowest_kj_per_mol": 4.4}

### N#CCC(=O)/N=C/c1ccncc1

{"conformer": "1", "shape": "C2-C3-C4-O5 -138°; C3-C4-N6-C7 -136°; N6-C7-C8-C9 177°", "energy_above_the_lowest_kj_per_mol": 0.0}
{"conformer": "2", "shape": "C2-C3-C4-O5 127°; C3-C4-N6-C7 120°; N6-C7-C8-C9 177°", "energy_above_the_lowest_kj_per_mol": 0.6}
{"conformer": "3", "shape": "C2-C3-C4-O5 9°; C3-C4-N6-C7 144°; N6-C7-C8-C9 -180°", "energy_above_the_lowest_kj_per_mol": 2.2}
{"conformer": "4", "shape": "C2-C3-C4-O5 -120°; C3-C4-N6-C7 142°; N6-C7-C8-C9 0°", "energy_above_the_lowest_kj_per_mol": 4.5}

### N#CC/C=N/C(=O)CB(O)O

{"conformer": "1", "shape": "C2-C3-C4-N5 1°; C4-N5-C6-O7 42°; N5-C6-C8-B9 -59°; C6-C8-B9-O10 37°; C8-B9-O10-H17 -2°; hydrogen bond O10-H···N5 2.07 Å", "energy_above_the_lowest_kj_per_mol": 0.0}
{"conformer": "2", "shape": "C2-C3-C4-N5 135°; C4-N5-C6-O7 62°; N5-C6-C8-B9 83°; C6-C8-B9-O10 165°; C8-B9-O10-H17 -2°", "energy_above_the_lowest_kj_per_mol": 13.7}
{"conformer": "3", "shape": "C2-C3-C4-N5 136°; C4-N5-C6-O7 57°; N5-C6-C8-B9 -131°; C6-C8-B9-O10 -28°; C8-B9-O10-H17 3°; hydrogen bond O10-H···O7 1.99 Å", "energy_above_the_lowest_kj_per_mol": 14.7}
{"conformer": "4", "shape": "C2-C3-C4-N5 123°; C4-N5-C6-O7 -65°; N5-C6-C8-B9 -76°; C6-C8-B9-O10 177°; C8-B9-O10-H17 179°", "energy_above_the_lowest_kj_per_mol": 20.0}
{"conformer": "5", "shape": "C2-C3-C4-N5 -125°; C4-N5-C6-O7 52°; N5-C6-C8-B9 -79°; C6-C8-B9-O10 -15°; C8-B9-O10-H17 -179°", "energy_above_the_lowest_kj_per_mol": 26.6}

### N#CC/C=N\C(=O)CB(O)O

{"conformer": "1", "shape": "C2-C3-C4-N5 138°; C4-N5-C6-O7 68°; N5-C6-C8-B9 -140°; C6-C8-B9-O10 160°; C8-B9-O10-H17 178°; hydrogen bond O11-H···O7 1.94 Å", "energy_above_the_lowest_kj_per_mol": 0.0}
{"conformer": "2", "shape": "C2-C3-C4-N5 122°; C4-N5-C6-O7 63°; N5-C6-C8-B9 73°; C6-C8-B9-O10 -171°; C8-B9-O10-H17 -178°", "energy_above_the_lowest_kj_per_mol": 13.0}
{"conformer": "3", "shape": "C2-C3-C4-N5 -143°; C4-N5-C6-O7 -58°; N5-C6-C8-B9 78°; C6-C8-B9-O10 -161°; C8-B9-O10-H17 -178°", "energy_above_the_lowest_kj_per_mol": 26.5}